Computed geometry and vibrations of c1ncc2c(n1)C[C@H](CCC[C@H]1CCC[C@H]3CCOC[C@H]13)CCN2, C20H31N3O (gas phase, Å, at the energy minimum)

Vibrational wavenumbers, cm⁻¹: 6, 22, 30, 60, 69, 81, 102, 105, 132, 141, 170, 183, 212, 236, 253, 285, 301, 306, 320, 335, 347, 350, 384, 411, 437, 438, 450, 474, 483, 515, 538, 543, 554, 595, 620, 651, 659, 733, 747, 766, 782, 792, 819, 843, 859, 865, 882, 884, 905, 909, 928, 930, 942, 974, 978, 983, 992, 1000, 1015, 1019, 1041, 1047, 1055, 1080, 1088, 1090, 1096, 1108, 1126, 1133, 1139, 1155, 1162, 1166, 1175, 1184, 1190, 1207, 1214, 1230, 1242, 1248, 1260, 1266, 1270, 1286, 1297, 1300, 1303, 1312, 1320, 1325, 1328, 1330, 1337, 1339, 1347, 1362, 1365, 1377, 1381, 1386, 1388, 1391, 1395, 1396, 1402, 1405, 1413, 1416, 1421, 1431, 1468, 1481, 1483, 1484, 1488, 1490, 1493, 1495, 1502, 1503, 1509, 1512, 1520, 1521, 1610, 1627, 2970, 2982, 2982, 2986, 2991, 3000, 3002, 3004, 3008, 3015, 3015, 3021, 3023, 3025, 3029, 3034, 3044, 3053, 3061, 3065, 3076, 3077, 3081, 3083, 3089, 3100, 3110, 3110, 3141, 3195, 3556
Zero-point energy: 1299.0 kJ/mol
Entropy at 298.15 K (vibrations below 60 cm^-1 counted as 60): 636.9 J/(mol K)
Rotational constants (GHz): 0.533, 0.084, 0.077

55
C20H31N3O
C 3.6279 -1.9736 -2.3677
C 2.6031 -1.5173 -1.3763
C 5.2521 -3.4742 -2.9323
H -2.1293 0.3819 -0.4987
C -1.8239 -0.6565 3.4062
H -3.4447 -1.3088 4.6721
H -4.9227 3.2340 -0.1654
C 0.5600 -0.1225 0.4402
H 2.3296 1.9395 -1.5096
H -1.7776 -1.0685 1.3131
H 2.2391 1.1689 0.7763
C 3.7691 -1.3700 -3.6253
C -3.9448 0.6680 1.8713
H 2.5314 -0.5087 1.1906
C -4.7681 1.9278 1.5731
C -1.5440 -0.2182 1.9679
H -1.1894 -1.5129 3.6439
H 4.1539 1.1609 -2.9888
C 2.7685 -0.0686 -0.8970
N 2.9795 -0.2786 -4.0136
C -0.0522 0.1163 1.8172
H -1.5207 1.9962 -0.0874
C -4.1622 0.1989 3.3029
H 4.8295 -1.5432 -5.4868
H 3.1289 -0.0781 -4.9917
H 3.8367 0.1066 -0.7261
C -3.2879 -0.9986 3.6380
N 5.4364 -3.0053 -4.1631
H -4.7934 2.5667 2.4602
H 2.7411 1.7620 -3.8564
H 1.2473 0.7338 -2.1987
H -4.2735 -0.1285 1.1945
C 2.2892 0.9353 -1.9410
C 4.6927 -1.9488 -4.4891
H -3.9163 1.0210 3.9840
C 2.0620 0.1406 0.4460
H 5.8583 -4.3194 -2.6367
H 2.6619 -2.2003 -0.5295
C -4.1631 2.7045 0.4048
H 1.6145 -1.6273 -1.8330
H 0.5065 -0.4946 2.5330
H 0.1136 1.1562 2.1188
C -2.4687 0.9412 1.5675
H -5.7975 1.6457 1.3492
C 3.1026 0.9521 -3.2237
O -3.5311 1.8127 -0.4921
H -3.4356 3.4437 0.7617
C -2.3408 1.2858 0.0729
H 0.3652 -1.1574 0.1458
H -5.2192 -0.0310 3.4558
N 4.3886 -3.0173 -2.0259
H -2.1696 1.8132 2.1653
H -1.5284 0.1510 4.0859
H 0.0828 0.5098 -0.3071
H -3.5677 -1.8459 3.0047